# Conformers, computed (isolated molecules, atoms numbered as in the SMILES, hydrogens last, ±0.1 kcal/mol)

## CO/C=C\[C@@H]1C[C@H]1N(C)C

| conformer | shape | ΔE (kcal/mol) |
| --- | --- | --- |
| 1 | C1-O2-C3-C4 175°; C3-C4-C5-C6 -149°; C6-C7-N8-C9 152° | 0.00 |
| 2 | C1-O2-C3-C4 -170°; C3-C4-C5-C6 121°; C6-C7-N8-C9 -83° | 1.01 |
| 3 | C1-O2-C3-C4 -167°; C3-C4-C5-C6 131°; C6-C7-N8-C9 -83° | 1.04 |
| 4 | C1-O2-C3-C4 -173°; C3-C4-C5-C6 144°; C6-C7-N8-C9 -83° | 1.09 |
| 5 | C1-O2-C3-C4 169°; C3-C4-C5-C6 35°; C6-C7-N8-C9 154° | 1.33 |

## C=C[C@@H](C=O)C[C@@H](C#CC)C=C

| conformer | shape | ΔE (kcal/mol) |
| --- | --- | --- |
| 1 | C1-C2-C3-C4 109°; C2-C3-C4-O5 110°; C2-C3-C6-C7 177°; C3-C6-C7-C8 -178°; C6-C7-C11-C12 116° | 0.00 |
| 2 | C1-C2-C3-C4 -24°; C2-C3-C4-O5 103°; C2-C3-C6-C7 151°; C3-C6-C7-C8 -66°; C6-C7-C11-C12 -122° | 0.20 |
| 3 | C1-C2-C3-C4 97°; C2-C3-C4-O5 124°; C2-C3-C6-C7 69°; C3-C6-C7-C8 -71°; C6-C7-C11-C12 -123° | 0.52 |
| 4 | C1-C2-C3-C4 112°; C2-C3-C4-O5 -97°; C2-C3-C6-C7 166°; C3-C6-C7-C8 56°; C6-C7-C11-C12 112° | 0.85 |
| 5 | C1-C2-C3-C4 19°; C2-C3-C4-O5 -119°; C2-C3-C6-C7 173°; C3-C6-C7-C8 171°; C6-C7-C11-C12 108° | 1.28 |